# Computed enthalpies of isomers (gas phase, 298.15 K, ±0.3 kcal/mol)

## C15H18O2

| isomer | enthalpy above the lowest of these (kcal/mol) |
| --- | --- |
| C=C[C@H](OC/C=C\Cc1ccccc1)C(C)=O | 0.3 |
| C=C[C@H](OC/C=C/Cc1ccccc1)C(C)=O | 0.0 |

## C3H6BNO4

| isomer | enthalpy above the lowest of these (kcal/mol) |
| --- | --- |
| N#C[C@](O)(CO)B(O)O | 8.1 |
| C/C(=C/B(O)O)[N+](=O)[O-] | 65.0 |
| N#CC(O)(O)CB(O)O | 0.0 |

## C7H14N2S2

| isomer | enthalpy above the lowest of these (kcal/mol) |
| --- | --- |
| C1N[C@H]2CCSCSC[C@@H]2N1 | 0.0 |
| C1N[C@@H]2CCSCSC[C@@H]2N1 | 0.8 |